Deprotonation enthalpy by substituent (calculated, isolated molecules, 298.15 K, machine-learned potential, ±0.02 eV)

substituent      molecule              product                   deprotonation enthalpy (eV)
nitro            COCC(N)C[N+](=O)[O-]  COCC(N)[CH-][N+](=O)[O-]  15.273
formyl           COCC(N)CC=O           COCC(N)[CH-]C=O           15.605
acetyl           COCC(N)CC(C)=O        COCC(N)[CH-]C(C)=O        15.735
methylsulfonyl   COCC(N)CS(C)(=O)=O    COCC(N)[CH-]S(C)(=O)=O    15.793
carboxy          COCC(N)CC(=O)O        COCC(N)[CH-]C(=O)O        15.835
methoxycarbonyl  COCC(N)CC(=O)OC       COCC(N)[CH-]C(=O)OC       15.911
cyano            COCC(N)CC#N           COCC(N)[CH-]C#N           15.995
carbamoyl        COCC(N)CC(N)=O        COCC(N)[CH-]C(N)=O        16.088